## Calculated bonds broken and formed (isolated molecules, 298.15 K, bond dissociation enthalpies in kJ/mol, ±2 kJ/mol)

C=CCC(=O)C=CCBr + BrBr (bromine) -> C=CCC(=O)Br + BrC=CCBr; broken C-C in C=CCC(=O)C=CCBr 401.8, Br-Br in BrBr (bromine) 192.5; formed C-Br in C=CCC(=O)Br 290.2, C-Br in BrC=CCBr 337.6; ΔH 594.3 - 627.8 = -33.5 kJ/mol